# Conformers (computed, gas phase, atoms numbered as in the SMILES, hydrogens last, machine-learned potential, ±0.4 kJ/mol)

## O=C(O)[C@H](Br)Cc1cccs1

conformer: shape, relative energy (kJ/mol)
1: O1-C2-O3-H12 -2°; O1-C2-C4-Br5 90°; C2-C4-C6-C7 -68°; C4-C6-C7-C8 92°, 0.0
2: O1-C2-O3-H12 2°; O1-C2-C4-Br5 -103°; C2-C4-C6-C7 -61°; C4-C6-C7-C8 96°, 3.9
3: O1-C2-O3-H12 -3°; O1-C2-C4-Br5 99°; C2-C4-C6-C7 -178°; C4-C6-C7-C8 -108°, 4.7
4: O1-C2-O3-H12 -3°; O1-C2-C4-Br5 100°; C2-C4-C6-C7 -174°; C4-C6-C7-C8 78°, 7.1
5: O1-C2-O3-H12 2°; O1-C2-C4-Br5 -107°; C2-C4-C6-C7 -174°; C4-C6-C7-C8 -106°, 7.4

## O=C(O)[C@H](CB(O)O)C(F)(F)F

1: O1-C2-O3-H13 -1°; O1-C2-C4-C5 -83°; C2-C4-C5-B6 70°; C4-C5-B6-O7 162°; C5-B6-O7-H17 178°; hydrogen bond O8-H···O1 1.89 Å, 0.0
2: O1-C2-O3-H13 0°; O1-C2-C4-C5 -153°; C2-C4-C5-B6 57°; C4-C5-B6-O7 -169°; C5-B6-O7-H17 2°, 8.7
3: O1-C2-O3-H13 -1°; O1-C2-C4-C5 -94°; C2-C4-C5-B6 -65°; C4-C5-B6-O7 22°; C5-B6-O7-H17 -6°, 11.3

## O=C(O)[C@H](CB(O)O)Cc1ccccc1

1: O1-C2-O3-H16 1°; O1-C2-C4-C5 -80°; C2-C4-C5-B6 70°; C4-C5-B6-O7 160°; C5-B6-O7-H20 178°; hydrogen bond O8-H···O1 1.87 Å, 0.0
2: O1-C2-O3-H16 -1°; O1-C2-C4-C5 2°; C2-C4-C5-B6 172°; C4-C5-B6-O7 158°; C5-B6-O7-H20 -3°, 7.9
3: O1-C2-O3-H16 1°; O1-C2-C4-C5 22°; C2-C4-C5-B6 161°; C4-C5-B6-O7 -22°; C5-B6-O7-H20 16°, 11.9
4: O1-C2-O3-H16 1°; O1-C2-C4-C5 21°; C2-C4-C5-B6 -50°; C4-C5-B6-O7 -51°; C5-B6-O7-H20 178°, 16.4
5: O1-C2-O3-H16 0°; O1-C2-C4-C5 -126°; C2-C4-C5-B6 161°; C4-C5-B6-O7 -37°; C5-B6-O7-H20 178°, 21.0

## O=C(O)C(CBr)C(=O)O

1: O1-C2-O3-H10 2°; O1-C2-C4-C5 -130°; C2-C4-C5-Br6 60°; C2-C4-C7-O8 -177°; C4-C7-O9-H14 -4°; hydrogen bond O9-H···O1 1.73 Å, 0.0
2: O1-C2-O3-H10 -1°; O1-C2-C4-C5 8°; C2-C4-C5-Br6 -178°; C2-C4-C7-O8 114°; C4-C7-O9-H14 -179°, 2.8
3: O1-C2-O3-H10 0°; O1-C2-C4-C5 -120°; C2-C4-C5-Br6 -170°; C2-C4-C7-O8 -94°; C4-C7-O9-H14 -177°, 3.8
4: O1-C2-O3-H10 4°; O1-C2-C4-C5 4°; C2-C4-C5-Br6 -76°; C2-C4-C7-O8 11°; C4-C7-O9-H14 -177°, 9.1
5: O1-C2-O3-H10 -177°; O1-C2-C4-C5 5°; C2-C4-C5-Br6 -166°; C2-C4-C7-O8 -103°; C4-C7-O9-H14 -177°, 12.1